Geometry, computed (gas phase, Å, at the energy minimum)

44
C17H21N3O3
H 2.3604 -1.9505 -1.4210
H 4.0824 -0.4708 -1.3848
C -1.1292 -0.3080 0.8124
C -2.4200 -0.9820 1.2618
H 2.3880 2.7778 2.5901
C 3.8134 0.4948 -1.8070
C 1.9594 0.1970 0.4227
H -2.2237 1.7142 -0.6595
N -4.8782 -0.8250 1.2561
C -3.6319 0.0656 -0.6688
H 1.4090 2.2632 0.3771
H 2.6395 -1.8123 0.7886
H 0.7820 -2.1128 -0.6611
C 2.5768 -0.8029 1.1698
H 4.3119 0.6521 -2.7585
H -4.4774 0.6886 -0.9594
C -2.3457 0.9119 -2.5690
C 3.1141 -0.5226 2.4249
C 1.3601 -1.5237 -1.3722
O 1.8657 1.2483 -2.9370
H 3.4678 0.9818 3.9140
H 3.5822 -1.3132 2.9945
H -1.1914 -1.0844 -1.1854
H -2.4233 -1.1118 2.3439
C -3.6098 -0.1398 0.8356
H -2.5154 -1.9693 0.8064
H 0.0214 0.9112 -2.0887
N 0.0944 0.6215 -1.1167
O -5.1221 -1.9085 0.7477
N -2.3617 1.0239 -3.7201
C -2.3217 0.7252 -1.1156
C 3.0495 0.7640 2.9418
C 1.8994 1.4889 0.9515
C 2.4412 1.7720 2.1975
O -5.5752 -0.2616 2.0856
H -3.6266 0.8103 1.3654
H -3.7444 -0.9018 -1.1584
C 2.3278 0.6382 -2.0007
C -1.0937 -0.1017 -0.6992
H 4.1437 1.2558 -1.0994
H -0.2791 -0.9114 1.1270
H 0.9027 -1.6175 -2.3568
C 1.3897 -0.0401 -0.9717
H -1.0120 0.6652 1.2966

Structure: CC(=O)[C@](C)(N[C@H]1CC[C@H]([N+](=O)[O-])C[C@@H]1C#N)c1ccccc1

44
C17H21N3O3
C -0.9260 0.6583 -3.5843
H -2.1671 -0.3346 1.4172
H 2.5379 -0.5930 1.0923
N -0.1439 -0.6471 -0.3735
H 1.4577 -3.6790 2.5886
O 1.1771 -2.8309 0.2284
O -2.0736 -1.1750 -4.4491
C -1.8477 0.7772 -2.3810
H 3.8488 1.0120 2.4195
C 0.5938 -3.0250 2.5193
N -2.6579 1.9836 0.7781
C 0.1754 0.6899 -0.8479
H -1.0670 0.8611 2.8973
C 2.7738 0.9788 2.5278
C -1.9669 1.7576 -0.1215
H 0.0920 -1.1227 -2.9986
H 0.7024 1.2757 -0.0912
H -0.7019 1.6383 -4.0017
H -2.1370 -0.2165 -2.0432
C 1.0646 0.5908 -2.0888
C -0.1341 -0.9918 1.0544
N -1.6458 -0.0577 -4.6909
H 0.2423 2.4640 4.2139
H 2.7054 2.5517 3.9914
C 0.0081 0.8749 2.7953
H -2.0132 -2.0242 0.9557
C 0.7505 1.7905 3.5385
H -2.7459 1.3347 -2.6456
C -1.0875 1.4876 -1.2576
O -1.7469 0.5202 -5.7630
H -0.3084 -3.6333 2.5897
H -1.5928 -1.5107 2.6013
H 1.9721 0.0424 -1.8335
C 0.3530 -0.0957 -3.2538
H 1.3701 1.5966 -2.3871
H 0.5877 -2.3114 3.3397
C 0.6100 -2.3382 1.1799
H -0.7488 2.4661 -1.6132
H 0.4479 -1.3304 -0.8323
C 2.1320 1.8428 3.4111
C -1.5654 -1.2281 1.5497
C 2.0325 0.0704 1.7846
H 1.0017 -0.1237 -4.1295
C 0.6412 0.0036 1.9132

Structure: CC(=O)[C@](C)(N[C@H]1CC[C@@H]([N+](=O)[O-])C[C@H]1C#N)c1ccccc1

29
C13H14N2
H -0.2115 -2.7833 2.9001
H 1.5200 -2.8812 2.5718
H -2.5294 0.6625 -1.6403
C 0.7680 -2.4300 3.2186
H 0.8053 1.3042 -5.2302
C 1.2293 0.6695 -0.2661
C 0.4839 0.8386 -3.1636
H -1.2117 -0.5838 3.8031
C -0.4512 0.6574 -2.1432
H -0.0261 -0.6198 5.1174
H 1.9158 1.2551 -0.8598
C -0.2068 -0.2847 4.0965
H 0.9459 -2.7667 4.2395
C 1.5366 0.2854 1.0168
H -1.6017 1.6079 -5.7204
C 0.8151 -0.9054 3.1469
H 1.8141 -0.5700 3.4362
C -0.0218 0.3008 -0.7738
C -1.2807 1.3417 -4.7233
H -3.2715 1.2834 -3.9212
N -0.6051 -0.7447 1.2041
C -2.2185 1.1575 -3.7118
H 2.4826 0.5411 1.4740
C -1.8091 0.8141 -2.4305
H 1.5370 0.6896 -2.9669
H -0.1552 0.8037 4.0780
N -0.9038 -0.3833 -0.0383
C 0.0714 1.1770 -4.4470
C 0.5794 -0.4368 1.7333

Structure: CC(C)c1ccc(-c2ccccc2)nn1

18
C6H7ClO4
O -0.7295 1.1355 -2.6341
H -1.8977 0.9186 1.0928
H 2.0927 -3.2939 -0.0169
C 0.1458 1.5391 0.7375
C -0.6926 1.2308 -1.4469
H 0.6802 2.4808 0.6504
H 0.4599 -3.3430 -0.7421
C -1.3586 1.7680 0.6797
H 1.3779 0.8355 -0.9455
O -0.9545 -1.2242 -0.0064
C 0.3940 0.6960 -0.5115
C 0.1345 -0.7724 -0.2501
O -1.6386 1.8738 -0.7237
O 1.2607 -1.4799 -0.2976
Cl 0.6561 0.8058 2.2674
H 0.6441 -2.9888 0.9866
C 1.0945 -2.8743 0.0047
H -1.6687 2.6925 1.1556

Structure: COC(=O)[C@H]1C(=O)OC[C@H]1Cl

18
C6H7ClO4
H -2.3224 1.1571 -2.5011
H 0.2947 -1.4340 -0.3372
H 1.3227 -2.0044 2.2599
O -0.5861 0.1669 -1.9367
H -1.1755 0.6917 -3.7908
Cl -1.4288 -1.8613 1.8657
C 1.6676 0.0589 0.3209
C 1.1066 -0.9378 2.3100
H -0.6205 0.3303 1.9513
C 0.2375 -0.4671 0.1638
O 2.1039 -0.2149 1.5737
C -0.2017 -0.6106 1.6039
H -0.8188 2.0739 -2.7169
C -1.2773 1.0920 -2.7898
H 1.1372 -0.5997 3.3404
O 2.3289 0.6253 -0.4914
O -1.1720 1.4400 -0.1779
C -0.5960 0.4937 -0.6477

Structure: COC(=O)[C@H]1C(=O)OC[C@@H]1Cl

18
C7H6N4O
N -1.2141 1.1352 0.9551
H 3.5292 -0.4249 2.4803
O 2.6006 -1.7316 0.6214
N -1.5732 -0.2625 -2.2270
H 0.9861 -1.3306 -1.2002
C -2.6867 0.5169 -2.0634
N 2.6051 -0.1339 2.2165
H -1.3489 -0.8205 -3.0294
N -2.7397 1.1389 -0.9176
H 2.3190 0.7942 2.4625
C 2.0655 -0.7676 1.1377
C 0.3668 -0.6478 -0.6363
C -0.0542 0.6363 1.3717
H 0.2331 0.9214 2.3761
C -0.8357 -0.1294 -1.0745
H -3.4341 0.5875 -2.8359
C -1.5850 0.7516 -0.2660
C 0.7663 -0.2332 0.6290

Structure: NC(=O)c1cnc2nc[nH]c2c1